Calculated forces (±0.009 eV/Å), one bond to hydrogen stretched or pressed. Atoms in the order of the SMILES, hydrogens last

molecule,bond,relaxed length (Å),length (Å),"force on H, away from its neighbour (eV/Å)",energy above the relaxed shape (eV)
CN(C)COC(=N)Cc1ccco1,C12–H27,1.07,1.39,-5.06,1.10